# Bond strengths of COC(=O)C(C)(C)CS(C)(=O)=O (computed, gas phase, 298.15 K, from a machine-learned potential, ±2 kJ/mol)

bond: radicals formed; bond dissociation enthalpy (kJ/mol)
C-O: methyl radical ([CH3]) + CC(C)(CS(C)(=O)=O)C([O])=O; 374
C-O: methoxy radical (C[O]) + CC(C)([C]=O)CS(C)(=O)=O; 423
C-C: CO[C]=O + C[C](C)CS(C)(=O)=O; 368
C-C: COC(=O)[C](C)CS(C)(=O)=O + methyl radical ([CH3]); 337
C-C: COC(=O)[C](C)C + [CH2]S(C)(=O)=O; 345
C-S: [CH2]C(C)(C)C(=O)OC + C[S](=O)=O; 303
C-S: COC(=O)C(C)(C)C[S](=O)=O + methyl radical ([CH3]); 302
C-H: [CH2]OC(=O)C(C)(C)CS(C)(=O)=O + hydrogen atom ([H]); 419
C-H: [CH2]C(C)(CS(C)(=O)=O)C(=O)OC + hydrogen atom ([H]); 431
C-H: COC(=O)C(C)(C)[CH]S(C)(=O)=O + hydrogen atom ([H]); 419
C-H: [CH2]S(=O)(=O)CC(C)(C)C(=O)OC + hydrogen atom ([H]); 438